Vibrations of CC(=O)COC(=O)/C=C\[SiH3], C6H10O3Si, computed (isolated molecules, harmonic)

Harmonic vibrations (cm^-1): 35, 43, 73, 97, 110, 130, 251, 267, 275, 320, 345, 399, 457, 504, 571, 628, 661, 686, 718, 774, 828, 842, 875, 929, 948, 966, 976, 990, 1014, 1094, 1108, 1170, 1203, 1262, 1308, 1387, 1398, 1411, 1464, 1476, 1487, 1642, 1763, 1803, 2229, 2271, 2281, 3045, 3068, 3116, 3128, 3148, 3167, 3194
Zero-point energy: 4.050 eV
Entropy at 298.15 K (vibrations below 60 cm^-1 counted as 60): 450.7 J/(mol K)
Rotational constants (GHz): 2.436, 0.574, 0.524